Calculated bond dissociation enthalpies (isolated molecules, 298.15 K, ±2 kJ/mol)

**O=C(O)C1CCCC(CO)C1**

| bond | radicals formed | bond dissociation enthalpy (kJ/mol) |
| --- | --- | --- |
| C-O | O=[C]C1CCCC(CO)C1 + [OH] | 457 |
| C-C | O=[C]O + OCC1C[CH]CCC1 | 385 |
| C-C | O=C(O)C1C[CH]CCC1 + [CH2]O | 360 |
| C-O | [CH2]C1CCCC(C(=O)O)C1 + [OH] | 395 |
| O-H | [O]C(=O)C1CCCC(CO)C1 + [H] | 456 |
| C-H | O=C(O)[C]1CCCC(CO)C1 + [H] | 381 |
| C-H | O=C(O)C1[CH]CCC(CO)C1 + [H] | 418 |
| C-H | O=C(O)C1C[CH]CC(CO)C1 + [H] | 415 |
| C-H | O=C(O)C1CC[CH]C(CO)C1 + [H] | 416 |
| C-H | O=C(O)C1CCC[C](CO)C1 + [H] | 399 |
| C-H | O=C(O)C1CCCC([CH]O)C1 + [H] | 399 |
| O-H | [O]CC1CCCC(C(=O)O)C1 + [H] | 438 |
| C-H | O=C(O)C1[CH]C(CO)CCC1 + [H] | 418 |

**CCOc1ccccc1S(N)(=O)=O**

| bond | radicals formed | bond dissociation enthalpy (kJ/mol) |
| --- | --- | --- |
| C-C | [CH3] + [CH2]Oc1ccccc1S(N)(=O)=O | 376 |
| C-O | [CH2]C + NS(=O)(=O)c1ccccc1[O] | 284 |
| C-O | CC[O] + NS(=O)(=O)c1[c]cccc1 | 435 |
| C-S | CCOc1[c]cccc1 + N[S](=O)=O | 355 |
| N-S | CCOc1ccccc1[S](=O)=O + [NH2] | 329 |
| C-H | [CH2]COc1ccccc1S(N)(=O)=O + [H] | 432 |
| C-H | C[CH]Oc1ccccc1S(N)(=O)=O + [H] | 408 |
| C-H | CCOc1[c]cccc1S(N)(=O)=O + [H] | 472 |
| C-H | CCOc1c[c]ccc1S(N)(=O)=O + [H] | 472 |
| C-H | CCOc1cc[c]cc1S(N)(=O)=O + [H] | 476 |
| C-H | CCOc1ccc[c]c1S(N)(=O)=O + [H] | 481 |
| N-H | CCOc1ccccc1S([NH])(=O)=O + [H] | 455 |